Computed conformers (isolated molecules, atoms numbered as in the SMILES, hydrogens last, machine-learned potential, ±0.1 kcal/mol):

C=C/C=C\C(=C)c1ccc([N+](=O)[O-])cc1

| conformer | shape | relative energy (kcal/mol) |
| --- | --- | --- |
| 1 | C1-C2-C3-C4 -175°; C3-C4-C5-C6 48°; C4-C5-C7-C8 -146°; C9-C10-N11-O12 -1° | 0.00 |
| 2 | C1-C2-C3-C4 -177°; C3-C4-C5-C6 -154°; C4-C5-C7-C8 -136°; C9-C10-N11-O12 1° | 0.22 |
| 3 | C1-C2-C3-C4 -42°; C3-C4-C5-C6 150°; C4-C5-C7-C8 142°; C9-C10-N11-O12 179° | 3.38 |

C=CCC(=C)C=C

| conformer | shape | relative energy (kcal/mol) |
| --- | --- | --- |
| 1 | C1-C2-C3-C4 117°; C2-C3-C4-C5 -9°; C3-C4-C6-C7 1° | 0.00 |
| 2 | C1-C2-C3-C4 128°; C2-C3-C4-C5 104°; C3-C4-C6-C7 -2° | 0.34 |
| 3 | C1-C2-C3-C4 -6°; C2-C3-C4-C5 104°; C3-C4-C6-C7 2° | 0.38 |
| 4 | C1-C2-C3-C4 117°; C2-C3-C4-C5 109°; C3-C4-C6-C7 -146° | 2.36 |
| 5 | C1-C2-C3-C4 118°; C2-C3-C4-C5 118°; C3-C4-C6-C7 146° | 2.57 |

C=CCC(=C)/C=C\C(F)F

| conformer | shape | relative energy (kcal/mol) |
| --- | --- | --- |
| 1 | C1-C2-C3-C4 116°; C2-C3-C4-C5 111°; C3-C4-C6-C7 -138°; C6-C7-C8-F9 144° | 0.00 |
| 2 | C1-C2-C3-C4 117°; C2-C3-C4-C5 116°; C3-C4-C6-C7 139°; C6-C7-C8-F9 99° | 0.18 |
| 3 | C1-C2-C3-C4 115°; C2-C3-C4-C5 -10°; C3-C4-C6-C7 135°; C6-C7-C8-F9 101° | 0.28 |
| 4 | C1-C2-C3-C4 -121°; C2-C3-C4-C5 116°; C3-C4-C6-C7 134°; C6-C7-C8-F9 -142° | 0.37 |
| 5 | C1-C2-C3-C4 -13°; C2-C3-C4-C5 114°; C3-C4-C6-C7 142°; C6-C7-C8-F9 101° | 0.54 |